Computed positions (Å) and forces (eV/Å, ±0.009), distorted molecules. Atoms in the order of the SMILES, hydrogens last

C=C[C@@H](C#CC)C[C@H](C=C)[S@@](C)=O

Energy above the relaxed shape: 0.428 eV

atom x y z Fx Fy Fz
C1 -3.471 1.962 0.568 0.413 -1.353 -0.330
C2 -2.819 0.763 0.497 -0.586 3.109 0.112
C3 -1.330 0.662 0.430 -0.097 -0.876 -0.203
C4 -0.836 -0.181 1.525 -1.147 2.295 -2.868
C5 -0.472 -0.901 2.375 1.638 -3.313 3.536
C6 0.005 -1.841 3.442 1.376 2.341 -0.120
C7 -0.920 0.086 -0.947 -0.266 0.954 -0.191
C8 0.577 -0.056 -1.082 1.072 1.149 0.636
C9 1.290 1.313 -1.032 -0.495 -1.512 -0.772
C10 2.251 1.645 -0.187 -0.930 -1.638 0.561
S11 0.929 -0.904 -2.639 -0.407 0.081 -0.468
C12 2.645 -1.295 -2.326 -0.046 -1.488 0.364
O13 0.149 -2.170 -2.588 0.301 0.074 0.017
H14 -2.935 2.904 0.579 0.037 -0.093 0.090
H15 -4.562 2.015 0.540 0.414 -0.089 0.114
H16 -3.401 -0.107 0.446 -0.506 -1.269 -0.020
H17 -0.898 1.637 0.523 0.203 0.715 0.117
H18 0.937 -2.351 3.142 -0.509 0.218 0.020
H19 0.250 -1.231 4.360 -0.288 -0.722 -0.881
H20 -0.727 -2.549 3.692 -0.968 -0.921 0.263
H21 -1.381 -0.874 -1.078 -0.260 -0.510 -0.153
H22 -1.306 0.776 -1.738 0.229 -0.512 0.541
H23 0.985 -0.701 -0.298 -0.147 -0.032 0.058
H24 1.023 1.963 -1.839 -0.250 0.522 -0.277
H25 2.505 0.961 0.600 0.238 -0.171 0.243
H26 2.687 2.580 -0.173 0.891 1.755 -0.143
H27 3.217 -0.391 -2.187 0.162 0.201 -0.076
H28 2.977 -1.886 -3.209 -0.104 0.517 0.646
H29 2.683 -1.944 -1.410 0.033 0.567 -0.810

Bond to hydrogen, length, relaxed length, force on H away from its neighbour:
C1–H14 1.084 1.083 -0.062
C1–H15 1.093 1.080 -0.421
C2–H16 1.048 1.084 1.335
C3–H17 1.070 1.093 0.743
C6–H18 1.104 1.088 -0.536
C6–H19 1.129 1.089 -1.169
C6–H20 1.049 1.088 1.360
C7–H21 1.073 1.091 0.587
C7–H22 1.118 1.093 -0.778
C8–H23 1.094 1.092 0.006
C9–H24 1.070 1.087 0.588
C10–H25 1.073 1.082 0.344
C10–H26 1.032 1.080 1.965
C12–H27 1.079 1.087 0.245
C12–H28 1.113 1.087 -0.818
C12–H29 1.123 1.089 -0.987

C[S@@](=O)/C=C/[C@@H]1C[C@@H]1[SiH3]

Energy above the relaxed shape: 1.971 eV

atom x y z Fx Fy Fz
C1 -0.316 3.871 0.483 -2.691 -0.315 1.428
S2 -1.346 2.631 -0.304 0.192 -1.880 1.533
O3 -0.745 2.284 -1.580 0.329 0.457 -1.973
C4 -0.772 1.200 0.689 0.354 -0.513 1.503
C5 -0.121 0.160 0.059 -0.563 1.098 1.724
C6 0.455 -1.064 0.797 -8.154 5.492 2.605
C7 1.581 -1.597 0.416 7.507 -3.849 -2.953
C8 0.220 -2.398 0.115 2.948 1.267 3.665
Si9 -0.430 -2.665 -1.442 -0.610 -1.876 -4.455
H10 -0.700 3.963 1.523 0.259 -0.170 -0.471
H11 -0.702 4.749 -0.010 1.109 0.613 -0.387
H12 0.673 3.516 0.513 1.417 0.304 -0.534
H13 -0.946 1.307 1.845 0.341 -0.556 -2.308
H14 0.029 0.250 -1.017 -0.081 -0.075 0.192
H15 0.277 -0.971 1.886 -0.249 -0.279 -0.699
H16 2.236 -2.029 1.216 -0.634 0.218 -1.086
H17 2.164 -1.159 -0.431 -0.642 -0.604 0.677
H18 0.191 -3.175 0.837 -0.372 -0.742 0.430
H19 -1.900 -2.626 -1.594 -0.003 0.114 0.268
H20 0.148 -1.721 -2.436 -0.108 0.010 0.168
H21 -0.021 -4.098 -1.989 -0.349 1.282 0.672

Bond to hydrogen, length, relaxed length, force on H away from its neighbour:
C1–H10 1.112 1.089 -0.544
C1–H11 1.078 1.087 0.279
C1–H12 1.051 1.087 1.215
C4–H13 1.174 1.084 -2.374
C5–H14 1.090 1.087 -0.207
C6–H15 1.107 1.083 -0.671
C7–H16 1.121 1.080 -1.230
C7–H17 1.118 1.081 -1.085
C8–H18 1.061 1.085 0.846
Si9–H19 1.478 1.476 -0.022
Si9–H20 1.488 1.476 -0.148
Si9–H21 1.587 1.477 -1.479

O=P(O)(O)O[C@@H]([SiH3])CO

Energy above the relaxed shape: 3.567 eV

atom x y z Fx Fy Fz
O1 1.776 1.629 -0.364 1.700 5.766 0.973
P2 1.789 0.245 -0.473 -2.233 -7.865 -4.069
O3 1.423 -0.287 -2.048 -2.734 4.317 -0.257
O4 3.018 -0.739 -0.312 -6.449 -2.987 -0.328
O5 0.775 -0.497 0.446 -2.025 0.348 0.133
C6 -0.798 -0.357 0.051 2.551 -3.862 0.738
Si7 -1.600 -1.347 1.590 0.557 0.912 0.282
C8 -1.228 1.087 -0.045 -2.360 -2.914 -1.104
O9 -0.600 1.645 -1.150 -4.085 -0.790 -1.827
H10 0.693 0.493 -2.544 3.251 -3.480 2.637
H11 3.716 -0.262 -0.210 7.490 4.216 1.012
H12 -0.670 -1.163 -0.899 -1.233 2.900 2.018
H13 -1.000 -2.712 1.718 -0.090 0.489 -0.119
H14 -3.063 -1.499 1.320 0.311 0.112 0.085
H15 -1.378 -0.538 2.939 -0.230 -0.771 -1.474
H16 -2.455 0.836 -0.141 2.883 1.619 -0.136
H17 -1.011 1.627 0.863 -0.167 0.047 0.341
H18 0.115 2.107 -0.843 2.863 1.943 1.098

Bond to hydrogen, length, relaxed length, force on H away from its neighbour:
O3–H10 1.178 0.969 -5.430
O4–H11 0.852 0.961 8.622
C6–H12 1.252 1.095 -3.523
Si7–H13 1.497 1.471 -0.492
Si7–H14 1.495 1.476 -0.331
Si7–H15 1.589 1.473 -1.676
C8–H16 1.256 1.090 -3.129
C8–H17 1.078 1.091 0.277
O9–H18 0.905 0.969 3.627